**Reaction thermochemistry, calculated (isolated molecules, 298.15 K, ±2 kJ/mol)**

reaction                                                                  heat of reaction (kJ/mol)  ΔG (kJ/mol)  log10 K
CSC1C=C1Br + Cl (hydrogen chloride) = CSC1C=C1Cl + Br (hydrogen bromide)  8                          8            -1.4
CSC1C=C1Br + Cl (hydrogen chloride) = CSC1CC1(Cl)Br                       -148                       -98          17.2
CSC1C=C1Br + BrBr (bromine) = CSC1C(Br)C1(Br)Br                           -184                       -133         23.3
CSC1C=C1Br + [H][H] (hydrogen) = CSC1CC1Br                                -229                       -190         33.2